**Computed bond dissociation enthalpies (isolated molecules, 298.15 K, ±0.5 kcal/mol)**

CCC1CC1c1ccc(C)cc1

bond: radicals formed; bond dissociation enthalpy (kcal/mol)
C-C: [CH3] (methyl radical) + [CH2]C1CC1c1ccc(C)cc1; 86.5
C-C: [CH2]C (ethyl radical) + Cc1ccc(C2[CH]C2)cc1; 97.7
C-C: CCC1[CH]C1 + Cc1cc[c]cc1; 113.1
C-C: CCC1CC1c1cc[c]cc1 + [CH3] (methyl radical); 103.4
C-H: [CH2]CC1CC1c1ccc(C)cc1 + [H] (hydrogen atom); 101.6
C-H: C[CH]C1CC1c1ccc(C)cc1 + [H] (hydrogen atom); 96.4
C-H: CC[C]1CC1c1ccc(C)cc1 + [H] (hydrogen atom); 106.1
C-H: CCC1[CH]C1c1ccc(C)cc1 + [H] (hydrogen atom); 108.2
C-H: CCC1C[C]1c1ccc(C)cc1 + [H] (hydrogen atom); 97.6
C-H: CCC1CC1c1[c]cc(C)cc1 + [H] (hydrogen atom); 111.9
C-H: CCC1CC1c1c[c]c(C)cc1 + [H] (hydrogen atom); 112.3
C-H: [CH2]c1ccc(C2CC2CC)cc1 + [H] (hydrogen atom); 89.0

CCC1CC1c1ccc(Cl)cc1

C-C: [CH3] (methyl radical) + [CH2]C1CC1c1ccc(Cl)cc1; 86.7
C-C: [CH2]C (ethyl radical) + Clc1ccc(C2[CH]C2)cc1; 97.9
C-C: CCC1[CH]C1 + Clc1cc[c]cc1; 113.8
C-Cl: CCC1CC1c1cc[c]cc1 + [Cl] (chlorine atom); 97.4
C-H: [CH2]CC1CC1c1ccc(Cl)cc1 + [H] (hydrogen atom); 101.5
C-H: C[CH]C1CC1c1ccc(Cl)cc1 + [H] (hydrogen atom); 96.5
C-H: CC[C]1CC1c1ccc(Cl)cc1 + [H] (hydrogen atom); 106.2
C-H: CCC1[CH]C1c1ccc(Cl)cc1 + [H] (hydrogen atom); 108.3
C-H: CCC1C[C]1c1ccc(Cl)cc1 + [H] (hydrogen atom); 97.6
C-H: CCC1CC1c1[c]cc(Cl)cc1 + [H] (hydrogen atom); 112.3
C-H: CCC1CC1c1c[c]c(Cl)cc1 + [H] (hydrogen atom); 114.2

CN(C)C1CC1 (dimethylaminocyclopropane)

C-N: [CH3] (methyl radical) + C[N]C1CC1; 76.3
C-N: C[N]C + [CH]1CC1; 90.0
C-H: [CH2]N(C)C1CC1 + [H] (hydrogen atom); 93.0
C-H: CN(C)[C]1CC1 + [H] (hydrogen atom); 99.1
C-H: CN(C)C1[CH]C1 + [H] (hydrogen atom); 109.4

CN(C)C1CC1Br

C-N: [CH3] (methyl radical) + C[N]C1CC1Br; 76.9
C-N: C[N]C + BrC1[CH]C1; 89.3
C-Br: CN(C)C1[CH]C1 + [Br] (bromine atom); 78.5
C-H: [CH2]N(C)C1CC1Br + [H] (hydrogen atom); 93.4
C-H: CN(C)[C]1CC1Br + [H] (hydrogen atom); 97.1
C-H: CN(C)C1[CH]C1Br + [H] (hydrogen atom); 108.9
C-H: CN(C)C1C[C]1Br + [H] (hydrogen atom); 106.4

CN(C)C1CC1N

C-N: [CH3] (methyl radical) + C[N]C1CC1N; 75.9
C-N: C[N]C + NC1[CH]C1; 90.4
C-N: CN(C)C1[CH]C1 + [NH2] (amino radical); 96.2
C-H: [CH2]N(C)C1CC1N + [H] (hydrogen atom); 92.9
C-H: CN(C)[C]1CC1N + [H] (hydrogen atom); 99.1
C-H: CN(C)C1[CH]C1N + [H] (hydrogen atom); 109.1
C-H: CN(C)C1C[C]1N + [H] (hydrogen atom); 100.1
N-H: CN(C)C1CC1[NH] + [H] (hydrogen atom); 95.3

COC(=O)C1CC1C(F)(F)F

C-O: [CH3] (methyl radical) + [O]C(=O)C1CC1C(F)(F)F; 89.4
C-O: C[O] (methoxy radical) + O=[C]C1CC1C(F)(F)F; 101.7
C-C: CO[C]=O + FC(F)(F)C1[CH]C1; 104.7
C-C: COC(=O)C1[CH]C1 + F[C](F)F; 109.5
C-F: COC(=O)C1CC1[C](F)F + [F] (fluorine atom); 126.1
C-H: [CH2]OC(=O)C1CC1C(F)(F)F + [H] (hydrogen atom); 99.8
C-H: COC(=O)[C]1CC1C(F)(F)F + [H] (hydrogen atom); 110.5
C-H: COC(=O)C1[CH]C1C(F)(F)F + [H] (hydrogen atom); 111.3
C-H: COC(=O)C1C[C]1C(F)(F)F + [H] (hydrogen atom); 112.5